Reaction enthalpies from bond strengths, calculated (gas phase, 298.15 K, bond dissociation enthalpies in kcal/mol, from a machine-learned potential, ±0.6 kcal/mol)

CCC(=O)c1cccc(Br)c1 + bromine (BrBr) → O=C(CBr)c1cccc(Br)c1 + bromomethane (CBr)
Broken: C-C in CCC(=O)c1cccc(Br)c1 84.8, Br-Br in bromine (BrBr) 46.0
Formed: C-Br in O=C(CBr)c1cccc(Br)c1 62.3, C-Br in bromomethane (CBr) 70.2
ΔH = 130.8 - 132.5 = -1.7 kcal/mol